## Calculated conformers (isolated molecules, atoms numbered as in the SMILES, hydrogens last, from a machine-learned potential, ±0.004 eV)

### O[C@H](C[C@@H]1CO1)c1ccccc1

{"conformer": "1", "shape": "H13-O1-C2-C3 -45°; O1-C2-C3-C4 64°; C2-C3-C4-C5 31°; O1-C2-C7-C8 -156°; hydrogen bond O1-H···O6 1.93 Å", "relative_energy_ev": 0.000}
{"conformer": "2", "shape": "H13-O1-C2-C3 34°; O1-C2-C3-C4 -68°; C2-C3-C4-C5 133°; O1-C2-C7-C8 -163°; hydrogen bond O1-H···O6 2.01 Å", "relative_energy_ev": 0.004}
{"conformer": "3", "shape": "H13-O1-C2-C3 -178°; O1-C2-C3-C4 63°; C2-C3-C4-C5 143°; O1-C2-C7-C8 37°", "relative_energy_ev": 0.018}
{"conformer": "4", "shape": "H13-O1-C2-C3 -179°; O1-C2-C3-C4 -61°; C2-C3-C4-C5 -94°; O1-C2-C7-C8 -153°", "relative_energy_ev": 0.054}
{"conformer": "5", "shape": "H13-O1-C2-C3 174°; O1-C2-C3-C4 178°; C2-C3-C4-C5 -91°; O1-C2-C7-C8 -133°", "relative_energy_ev": 0.070}

### O[C@H](C[C@H]1CO1)c1ccco1

{"conformer": "1", "shape": "H12-O1-C2-C3 -39°; O1-C2-C3-C4 70°; C2-C3-C4-C5 -129°; O1-C2-C7-C8 11°; hydrogen bond O1-H···O6 2.00 Å", "relative_energy_ev": 0.000}
{"conformer": "2", "shape": "H12-O1-C2-C3 52°; O1-C2-C3-C4 -61°; C2-C3-C4-C5 -43°; O1-C2-C7-C8 -8°; hydrogen bond O1-H···O6 1.96 Å", "relative_energy_ev": 0.004}
{"conformer": "3", "shape": "H12-O1-C2-C3 -36°; O1-C2-C3-C4 68°; C2-C3-C4-C5 -134°; O1-C2-C7-C8 -110°; hydrogen bond O1-H···O6 2.01 Å", "relative_energy_ev": 0.040}
{"conformer": "4", "shape": "H12-O1-C2-C3 72°; O1-C2-C3-C4 175°; C2-C3-C4-C5 -139°; O1-C2-C7-C8 -120°", "relative_energy_ev": 0.051}
{"conformer": "5", "shape": "H12-O1-C2-C3 69°; O1-C2-C3-C4 173°; C2-C3-C4-C5 90°; O1-C2-C7-C8 -117°", "relative_energy_ev": 0.070}

### O[C@H](C[C@@H]1CO1)c1ccco1

{"conformer": "1", "shape": "H12-O1-C2-C3 38°; O1-C2-C3-C4 -68°; C2-C3-C4-C5 132°; O1-C2-C7-C8 -3°; hydrogen bond O1-H···O6 2.01 Å", "relative_energy_ev": 0.000}
{"conformer": "2", "shape": "H12-O1-C2-C3 -45°; O1-C2-C3-C4 65°; C2-C3-C4-C5 30°; O1-C2-C7-C8 9°; hydrogen bond O1-H···O6 1.95 Å", "relative_energy_ev": 0.022}
{"conformer": "3", "shape": "H12-O1-C2-C3 179°; O1-C2-C3-C4 61°; C2-C3-C4-C5 141°; O1-C2-C7-C8 114°", "relative_energy_ev": 0.054}
{"conformer": "4", "shape": "H12-O1-C2-C3 42°; O1-C2-C3-C4 -67°; C2-C3-C4-C5 130°; O1-C2-C7-C8 -122°; hydrogen bond O1-H···O6 2.04 Å", "relative_energy_ev": 0.068}
{"conformer": "5", "shape": "H12-O1-C2-C3 -179°; O1-C2-C3-C4 -61°; C2-C3-C4-C5 -90°; O1-C2-C7-C8 12°", "relative_energy_ev": 0.078}

### O[C@H](C[C@@H]1CO1)c1cccs1

{"conformer": "1", "shape": "H12-O1-C2-C3 38°; O1-C2-C3-C4 -69°; C2-C3-C4-C5 132°; O1-C2-C7-C8 4°; hydrogen bond O1-H···O6 2.00 Å", "relative_energy_ev": 0.000}
{"conformer": "2", "shape": "H12-O1-C2-C3 34°; O1-C2-C3-C4 -66°; C2-C3-C4-C5 134°; O1-C2-C7-C8 -179°; hydrogen bond O1-H···O6 2.00 Å", "relative_energy_ev": 0.015}
{"conformer": "3", "shape": "H12-O1-C2-C3 177°; O1-C2-C3-C4 64°; C2-C3-C4-C5 143°; O1-C2-C7-C8 -125°", "relative_energy_ev": 0.017}
{"conformer": "4", "shape": "H12-O1-C2-C3 -44°; O1-C2-C3-C4 64°; C2-C3-C4-C5 30°; O1-C2-C7-C8 15°; hydrogen bond O1-H···O6 1.93 Å", "relative_energy_ev": 0.026}
{"conformer": "5", "shape": "H12-O1-C2-C3 179°; O1-C2-C3-C4 -61°; C2-C3-C4-C5 -92°; O1-C2-C7-C8 23°", "relative_energy_ev": 0.069}